Calculated forces (kcal/mol/Å, ±0.2) and positions (Å), a distorted molecule. Atoms in the order of the SMILES, hydrogens last

## CS[C@H](O)[C@H](O)CF

Energy above the relaxed shape: 12.0 kcal/mol

C1: force (0.4, -0.9, -0.5); at (-0.237, 0.508, -2.752)
S2: force (1.8, 4.2, 0.8); at (-0.628, -0.496, -1.309)
C3: force (-12.3, 74.9, -6.8); at (0.508, 0.315, -0.146)
O4: force (-4.6, 6.4, -0.3); at (1.856, 0.136, -0.490)
C5: force (-0.2, 4.9, 1.6); at (0.257, -0.172, 1.273)
O6: force (0.3, -0.5, -1.0); at (0.653, -1.532, 1.311)
C7: force (-1.0, 0.6, -0.3); at (-1.170, -0.011, 1.730)
F8: force (0.4, -0.2, -0.2); at (-1.223, -0.370, 3.076)
H9: force (-0.3, 0.3, 0.3); at (0.823, 0.432, -2.982)
H10: force (0.0, -0.3, 0.7); at (-0.512, 1.548, -2.587)
H11: force (-0.1, -0.1, -0.1); at (-0.816, 0.113, -3.582)
H12: force (16.1, -87.3, 5.3); at (0.285, 1.604, -0.206)
H13: force (-0.6, -1.6, 0.8); at (2.058, -0.790, -0.317)
H14: force (-0.1, -0.2, -0.3); at (0.900, 0.422, 1.931)
H15: force (-0.1, 0.3, -0.1); at (0.554, -1.843, 2.214)
H16: force (0.1, 0.0, 0.2); at (-1.840, -0.671, 1.184)
H17: force (0.4, -0.5, 0.0); at (-1.505, 1.022, 1.642)